A distorted molecule, calculated positions (Å) and forces (kcal/mol/Å, ±0.2). Atoms in the order of the SMILES, hydrogens last

## CC(C)N[C@H](C(=O)O)c1ccc(N)cc1

Energy above the relaxed shape: 36.9 kcal/mol

atom x y z Fx Fy Fz
C1 -1.752 -2.769 -1.333 -13.4 1.5 -32.0
C2 -1.763 -1.918 -0.120 13.9 -3.3 43.8
C3 -2.090 -2.792 1.103 71.2 30.9 34.9
N4 -0.464 -1.186 0.076 -41.9 -60.7 92.5
C5 -0.192 -0.234 -0.887 40.9 -1.9 -39.9
C6 0.788 -0.805 -1.927 21.3 -17.9 -51.7
O7 0.961 -0.342 -3.047 -7.1 -12.1 46.5
O8 1.477 -1.920 -1.496 -28.5 27.7 -4.2
C9 0.471 0.890 -0.281 36.1 105.9 66.0
C10 1.831 0.915 0.246 -19.5 -43.3 -56.2
C11 2.395 2.003 0.877 -1.7 -36.4 -18.7
C12 1.648 3.122 1.081 51.5 70.4 51.9
N13 2.235 4.265 1.808 0.3 -24.7 -26.6
C14 0.379 3.171 0.702 -121.5 6.5 -37.5
C15 -0.274 2.075 0.005 123.2 -7.4 37.9
H16 -0.966 -3.530 -1.237 -7.6 1.8 -3.7
H17 -1.607 -2.200 -2.272 3.7 -6.2 10.8
H18 -2.752 -3.226 -1.433 12.8 -2.9 0.9
H19 -2.526 -1.172 -0.056 -19.0 14.3 -20.6
H20 -2.999 -3.276 1.086 -46.9 -22.9 -14.8
H21 -2.133 -2.167 2.032 3.7 -6.6 -16.1
H22 -1.301 -3.547 1.300 -8.0 7.6 -6.4
H23 -0.480 -0.825 1.089 5.5 -8.8 -53.2
H24 -1.021 0.132 -1.434 -27.2 5.8 -14.1
H25 0.941 -2.152 -0.702 10.9 -0.4 3.5
H26 2.450 0.054 -0.136 -8.3 22.0 23.5
H27 3.422 1.980 1.124 20.6 -1.3 7.6
H28 1.752 5.154 1.592 18.5 -21.7 1.3
H29 3.263 4.286 1.644 -31.6 9.0 3.8
H30 -0.263 4.107 0.899 26.8 -35.1 -6.9
H31 -1.237 2.122 -0.263 -78.9 10.2 -22.4